**Calculated reaction enthalpies from bond strengths (gas phase, 298.15 K, bond dissociation enthalpies in kJ/mol, ±3 kJ/mol)**

Cc1ccc(-c2cccc(CBr)c2)cc1 + CCl → CBr + Cc1ccc(-c2cccc(CCl)c2)cc1
Broken: Br-C in Cc1ccc(-c2cccc(CBr)c2)cc1 245.7, C-Cl in CCl 349.7
Formed: Br-C in CBr 293.5, C-Cl in Cc1ccc(-c2cccc(CCl)c2)cc1 300.3
ΔH = 595.4 - 593.8 = 1.6 kJ/mol